Calculated proton affinities of CC(=O)COC(=O)C(O)Cc1ccccc1 (isolated molecules, 298.15 K, ±0.6 kcal/mol):

| ion formed | atom | proton affinity (kcal/mol) |
| --- | --- | --- |
| CC(=O)COC(=[OH+])C(O)Cc1ccccc1 | O | 207.8 |
| CC(=O)COC(=O)C([OH2+])Cc1ccccc1 | O | 205.8 |
| CC(=[OH+])COC(=O)C(O)Cc1ccccc1 | O | 203.4 |
| CC(=O)C[OH+]C(=O)C(O)Cc1ccccc1 | O | 192.0 |